Calculated bond lengths and angles (gas phase, atoms numbered as in the SMILES, hydrogens last):

O=C(N[C@@H]1CCN[C@@H]2CCC[C@@H]2C1)c1ncnc2ccccc12:

bond	length (Å)
O1=C2	1.224
C2-N3	1.342
N3-C4	1.455
C4-C5	1.527
C5-C6	1.519
C6-N7	1.461
N7-C8	1.459
C8-C9	1.538
C9-C10	1.527
C10-C11	1.524
C11-C12	1.532
C12-C13	1.521
C2-C14	1.519
C14:N15	1.318
N15:C16	1.353
C16:N17	1.307
N17:C18	1.362
C18:C19	1.414
C19:C20	1.369
C20:C21	1.414
C21:C22	1.371
C22:C23	1.421
C13-C4	1.528
C23:C14	1.423
C12-C8	1.557
C23:C18	1.419

angle	value (degrees)
O1-C2-N3	123.8
O1-C2-C14	122.9
N3-C2-C14	113.3
C2-N3-C4	122.0
N3-C4-C5	109.5
N3-C4-C13	108.9
C5-C4-C13	113.2
C4-C5-C6	114.5
C5-C6-N7	112.9
C6-N7-C8	113.8
N7-C8-C9	110.3
N7-C8-C12	113.7
C9-C8-C12	105.3
C8-C9-C10	105.5

O=C(N[C@@H]1CCN[C@@H]2CCC[C@@H]3SCC[C@@H]3[C@@H]21)c1[nH]cnc1Cl:

bond	length (Å)
O1=C2	1.227
C2-N3	1.347
N3-C4	1.451
C4-C5	1.521
C5-C6	1.531
C6-N7	1.457
N7-C8	1.463
C8-C9	1.531
C9-C10	1.527
C10-C11	1.527
C11-C12	1.530
C12-S13	1.832
S13-C14	1.812
C14-C15	1.519
C15-C16	1.536
C16-C17	1.542
C2-C18	1.472
C18:N19	1.371
N19:C20	1.348
C20:N21	1.320
N21:C22	1.356
C22-Cl23	1.712
C17-C4	1.547
C22:C18	1.376
C17-C8	1.543
C16-C12	1.547

angle	value (degrees)
O1-C2-N3	123.9
O1-C2-C18	119.4
N3-C2-C18	116.6
C2-N3-C4	121.7
N3-C4-C5	109.7
N3-C4-C17	112.9
C5-C4-C17	112.9
C4-C5-C6	110.4
C5-C6-N7	114.8
C6-N7-C8	111.4
N7-C8-C9	112.2
N7-C8-C17	113.5
C9-C8-C17	116.2
C8-C9-C10	119.5

O=C(N[C@@H]1CCN[C@@H]2CCC[C@@H]3SCC[C@@H]3[C@H]21)c1[nH]cnc1Cl:

bond	length (Å)
O1=C2	1.230
C2-N3	1.346
N3-C4	1.452
C4-C5	1.523
C5-C6	1.533
C6-N7	1.464
N7-C8	1.464
C8-C9	1.522
C9-C10	1.523
C10-C11	1.527
C11-C12	1.530
C12-S13	1.834
S13-C14	1.821
C14-C15	1.517
C15-C16	1.529
C16-C17	1.531
C2-C18	1.473
C18:N19	1.371
N19:C20	1.348
C20:N21	1.320
N21:C22	1.357
C22-Cl23	1.710
C17-C4	1.548
C22:C18	1.377
C17-C8	1.542
C16-C12	1.539

angle	value (degrees)
O1-C2-N3	124.5
O1-C2-C18	118.9
N3-C2-C18	116.5
C2-N3-C4	121.2
N3-C4-C5	110.4
N3-C4-C17	111.7
C5-C4-C17	109.8
C4-C5-C6	110.8
C5-C6-N7	108.9
C6-N7-C8	112.1
N7-C8-C9	108.8
N7-C8-C17	107.5
C9-C8-C17	112.0
C8-C9-C10	115.1

O=C(N[C@@H]1CCN[C@@H]2CCC[C@@H]3SCC[C@H]3[C@H]21)c1[nH]cnc1Cl:

bond	length (Å)
O1=C2	1.228
C2-N3	1.346
N3-C4	1.455
C4-C5	1.521
C5-C6	1.519
C6-N7	1.454
N7-C8	1.465
C8-C9	1.555
C9-C10	1.528
C10-C11	1.534
C11-C12	1.516
C12-S13	1.822
S13-C14	1.826
C14-C15	1.527
C15-C16	1.532
C16-C17	1.553
C2-C18	1.472
C18:N19	1.371
N19:C20	1.348
C20:N21	1.320
N21:C22	1.357
C22-Cl23	1.712
C17-C4	1.533
C22:C18	1.376
C17-C8	1.547
C16-C12	1.528

angle	value (degrees)
O1-C2-N3	124.0
O1-C2-C18	119.3
N3-C2-C18	116.7
C2-N3-C4	122.1
N3-C4-C5	111.2
N3-C4-C17	108.9
C5-C4-C17	112.9
C4-C5-C6	108.9
C5-C6-N7	112.3
C6-N7-C8	114.2
N7-C8-C9	106.3
N7-C8-C17	113.8
C9-C8-C17	114.2
C8-C9-C10	117.5

O=C(N[C@@H]1CCN[C@@H]2CCC[C@H]3SCC[C@H]3[C@H]21)c1[nH]cnc1Cl:

bond	length (Å)
O1=C2	1.228
C2-N3	1.347
N3-C4	1.453
C4-C5	1.522
C5-C6	1.522
C6-N7	1.454
N7-C8	1.466
C8-C9	1.538
C9-C10	1.528
C10-C11	1.527
C11-C12	1.527
C12-S13	1.831
S13-C14	1.835
C14-C15	1.526
C15-C16	1.526
C16-C17	1.533
C2-C18	1.472
C18:N19	1.371
N19:C20	1.348
C20:N21	1.320
N21:C22	1.356
C22-Cl23	1.712
C17-C4	1.544
C22:C18	1.377
C17-C8	1.542
C16-C12	1.532

angle	value (degrees)
O1-C2-N3	124.3
O1-C2-C18	119.3
N3-C2-C18	116.5
C2-N3-C4	123.0
N3-C4-C5	108.6
N3-C4-C17	112.7
C5-C4-C17	111.1
C4-C5-C6	110.6
C5-C6-N7	113.5
C6-N7-C8	112.7
N7-C8-C9	108.2
N7-C8-C17	112.3
C9-C8-C17	115.3
C8-C9-C10	117.4

O=C(N[C@@H]1CCN[C@@H]2CCCC[C@@H]21)[C@@]12CCCC[C@H]1CCO2:

bond	length (Å)
O1=C2	1.226
C2-N3	1.349
N3-C4	1.450
C4-C5	1.524
C5-C6	1.537
C6-N7	1.465
N7-C8	1.460
C8-C9	1.524
C9-C10	1.524
C10-C11	1.540
C11-C12	1.531
C12-C13	1.523
C2-C14	1.542
C14-C15	1.520
C15-C16	1.535
C16-C17	1.532
C17-C18	1.534
C18-C19	1.515
C19-C20	1.520
C20-C21	1.539
C21-O22	1.446
C13-C4	1.541
C19-C14	1.526
C13-C8	1.550
O22-C14	1.427

angle	value (degrees)
O1-C2-N3	123.7
O1-C2-C14	122.7
N3-C2-C14	113.6
C2-N3-C4	122.5
N3-C4-C5	110.4
N3-C4-C13	112.8
C5-C4-C13	108.8
C4-C5-C6	110.9
C5-C6-N7	109.4
C6-N7-C8	111.7
N7-C8-C9	110.4
N7-C8-C13	108.3
C9-C8-C13	111.8
C8-C9-C10	109.8